**Effects of one substituent, calculated (isolated molecules, 298.15 K, ±0.5 kcal/mol)**

Deprotonation enthalpy:

substituent: molecule | product | deprotonation enthalpy (kcal/mol)
- nitro: COC(C[N+](=O)[O-])OC | COC([CH-][N+](=O)[O-])OC | 350.3
- acetyl: COC(CC(C)=O)OC | COC([CH-]C(C)=O)OC | 359.2
- cyano: COC(CC#N)OC | COC([CH-]C#N)OC | 364.2
- formyl: COC(CC=O)OC | COC([CH-]C=O)OC | 356.5
- methylsulfinyl: COC(CS(C)=O)OC | COC([CH-]S(C)=O)OC | 368.2
- carbamoyl: COC(CC(N)=O)OC | COC([CH-]C(N)=O)OC | 367.3
- methoxycarbonyl: COC(=O)CC(OC)OC | COC(=O)[CH-]C(OC)OC | 363.6
- methylsulfonyl: COC(CS(C)(=O)=O)OC | COC([CH-]S(C)(=O)=O)OC | 360.0
- carboxy: COC(CC(=O)O)OC | COC([CH-]C(=O)O)OC | 360.5

Proton affinity:

substituent: molecule | product | proton affinity (kcal/mol)
- cyano: CSc1ccc(C#N)nn1 | CSc1ccc(C#N)[nH+]n1 | 209.7
- vinyl: C=Cc1ccc(SC)nn1 | C=Cc1ccc(SC)n[nH+]1 | 227.0
- hydroxymethyl: CSc1ccc(CO)nn1 | CSc1ccc(CO)[nH+]n1 | 228.3
- benzyl: CSc1ccc(Cc2ccccc2)nn1 | CSc1ccc(Cc2ccccc2)[nH+]n1 | 232.3
- nitro: CSc1ccc([N+](=O)[O-])nn1 | CSc1ccc([N+](=O)[O-])[nH+]n1 | 209.9
- acetamido: CSc1ccc(NC(C)=O)nn1 | CSc1ccc(NC(C)=O)[nH+]n1 | 229.9
- tert-butyl: CSc1ccc(C(C)(C)C)nn1 | CSc1ccc(C(C)(C)C)[nH+]n1 | 231.3
- methylsulfonyl: CSc1ccc(S(C)(=O)=O)nn1 | CSc1ccc(S(C)(=O)=O)[nH+]n1 | 215.9
- fluoro: CSc1ccc(F)nn1 | CSc1ccc(F)[nH+]n1 | 213.6
- formyl: CSc1ccc(C=O)nn1 | CSc1ccc(C=O)[nH+]n1 | 216.7
- hydroxy: CSc1ccc(O)nn1 | CSc1ccc(O)[nH+]n1 | 219.5
- trifluoromethyl: CSc1ccc(C(F)(F)F)nn1 | CSc1ccc(C(F)(F)F)[nH+]n1 | 213.7
- carbamoyl: CSc1ccc(C(N)=O)nn1 | CSc1ccc(C(N)=O)[nH+]n1 | 218.9
- cyclopropyl: CSc1ccc(C2CC2)nn1 | CSc1ccc(C2CC2)[nH+]n1 | 229.5
- methoxy: COc1ccc(SC)nn1 | COc1ccc(SC)n[nH+]1 | 224.0
- phenyl: CSc1ccc(-c2ccccc2)nn1 | CSc1ccc(-c2ccccc2)[nH+]n1 | 230.0
- methoxycarbonyl: COC(=O)c1ccc(SC)nn1 | COC(=O)c1ccc(SC)n[nH+]1 | 225.2
- carboxy: CSc1ccc(C(=O)O)nn1 | CSc1ccc(C(=O)O)[nH+]n1 | 218.2
- isopropyl: CSc1ccc(C(C)C)nn1 | CSc1ccc(C(C)C)[nH+]n1 | 229.8
- methyl: CSc1ccc(C)nn1 | CSc1ccc(C)[nH+]n1 | 227.4